Distorted molecules: calculated positions (Å) and forces (eV/Å, ±0.009); atoms in the order of the SMILES, hydrogens last

C=C/C=C(\C(=O)[Si](C)(C)C)c1ccccc1

Energy above the relaxed shape: 3.744 eV

atom  x (Å)   y (Å)   z (Å)   Fx (eV/Å)  Fy (eV/Å)  Fz (eV/Å)
C1    3.788   2.639   0.920   4.226      0.833      3.511
C2    2.714   2.264   0.351   -3.234     -5.347     -0.665
C3    2.271   0.780   0.442   2.149      3.396      -0.093
C4    1.220   0.214   -0.123  -0.383     1.139      -0.612
C5    0.193   0.935   -0.831  0.377      6.098      -4.626
O6    0.455   1.956   -1.773  -0.843     -5.068     4.518
Si7   -1.660  0.932   -0.445  -0.834     -0.134     -1.933
C8    -2.222  2.674   -0.246  5.254      2.043      0.989
C9    -2.574  0.290   -1.994  0.240      -1.183     1.472
C10   -2.060  -0.113  0.979   2.662      3.824      3.299
C11   0.916   -1.136  0.079   -1.075     -5.794     -0.742
C12   1.186   -1.873  1.273   0.540      4.362      -0.983
C13   0.883   -3.138  1.416   -3.918     -2.184     -7.021
C14   0.146   -3.882  0.330   2.475      1.508      1.481
C15   -0.034  -3.235  -0.887  -0.691     -2.868     0.978
C16   0.348   -1.962  -0.993  0.087      6.561      -1.195
H17   4.450   1.960   1.592   -1.233     1.152      -1.510
H18   3.999   3.701   0.958   0.420      -0.113     -0.117
H19   2.066   2.866   -0.173  -1.114     1.467      -1.104
H20   2.976   0.188   0.983   0.209      -0.503     0.427
H21   -3.190  2.804   -0.046  -4.059     0.143      0.492
H22   -1.722  3.132   0.736   -0.681     -0.831     -1.972
H23   -1.923  3.370   -1.094  -0.257     -1.067     0.993
H24   -2.246  0.836   -2.837  0.410      0.498      -1.020
H25   -2.352  -0.798  -2.123  -0.340     0.808      -0.089
H26   -3.653  0.444   -1.884  0.166      -0.160     0.048
H27   -1.922  -1.097  0.885   0.933      -3.850     -0.564
H28   -1.427  0.251   1.957   -1.117     -0.903     -2.318
H29   -3.015  -0.001  1.338   -2.591     0.543      0.515
H30   1.555   -1.291  2.096   0.373      -0.006     0.394
H31   1.020   -3.653  2.209   1.111      -3.089     5.467
H32   -0.018  -4.945  0.427   -0.262     0.061      0.213
H33   -0.477  -3.780  -1.715  0.006      0.244      0.049
H34   0.024   -1.326  -1.940  0.996      -1.583     1.715

C=C(C)/C=N/OC(=O)CC(N)=O

Energy above the relaxed shape: 0.514 eV

atom  x (Å)   y (Å)   z (Å)   Fx (eV/Å)  Fy (eV/Å)  Fz (eV/Å)
C1    -0.635  4.193   -0.076  -3.383     6.056      -2.251
C2    -0.064  3.169   0.304   4.833      -8.509     3.254
C3    1.164   3.081   1.259   -0.858     0.732      -0.631
C4    -0.519  1.796   -0.136  -0.226     1.071      -0.119
N5    0.044   0.719   0.262   0.066      0.501      0.081
O6    -0.632  -0.380  -0.328  -0.045     0.032      -0.033
C7    -0.102  -1.576  0.038   0.053      0.009      0.047
O8    0.856   -1.711  0.746   -0.024     -0.002     -0.024
C9    -0.938  -2.675  -0.562  -0.032     -0.006     -0.025
C10   -0.209  -3.936  -1.014  0.010      0.000      0.021
N11   0.883   -4.286  -0.303  0.011      -0.006     0.002
O12   -0.659  -4.594  -1.931  -0.014     -0.006     -0.025
H13   -0.304  5.170   0.247   -0.085     0.094      -0.061
H14   -1.485  4.147   -0.742  -0.051     0.133      -0.036
H15   0.952   2.495   2.153   -0.195     0.028      -0.124
H16   1.420   4.097   1.549   0.158      0.002      0.120
H17   2.026   2.618   0.780   -0.160     0.026      -0.148
H18   -1.366  1.772   -0.817  -0.075     -0.163     -0.065
H19   -1.652  -2.979  0.208   0.007      0.005      -0.004
H20   -1.510  -2.306  -1.407  0.007      -0.001     0.014
H21   1.396   -5.090  -0.613  0.003      0.004      0.003
H22   1.285   -3.635  0.351   0.001      0.003      0.003

COC(=O)[C@@H](Cl)CCB(O)O

Energy above the relaxed shape: 10.624 eV

atom  x (Å)   y (Å)   z (Å)   Fx (eV/Å)  Fy (eV/Å)  Fz (eV/Å)
C1    -2.731  -1.304  -0.908  -2.191     -4.416     -6.150
O2    -2.142  -0.113  -1.038  2.165      2.551      1.431
C3    -0.652  -0.175  -1.172  -15.170    18.127     1.863
O4    -0.215  -1.099  -1.214  11.580     -24.389    -2.127
C5    -0.006  0.979   -0.801  4.872      5.481      -3.612
Cl6   -0.832  2.459   -1.691  0.627      -1.126     1.607
C7    0.281   1.056   0.679   -7.520     14.511     -5.357
C8    0.840   0.096   1.332   1.167      -7.799     10.239
B9    2.260   -0.386  1.154   6.548      1.432      -7.081
O10   3.580   0.296   1.545   -3.052     -5.298     -3.480
O11   2.540   -0.909  -0.403  -4.384     -0.383     4.100
H12   -2.511  -1.839  -2.222  -1.081     0.849      3.233
H13   -3.844  -1.321  -0.845  0.847      1.104      -0.143
H14   -2.506  -2.256  -0.428  1.657      0.872      1.187
H15   1.079   1.026   -1.456  -2.913     -0.494     2.004
H16   -0.782  1.565   1.063   1.719      -2.437     -0.256
H17   0.592   2.197   0.682   1.240      -2.166     0.395
H18   0.125   -0.746  1.279   0.569      -0.470     -0.046
H19   0.643   0.310   2.535   0.727      -0.317     -2.562
H20   3.207   0.810   2.165   -1.096     3.445      3.993
H21   1.556   -1.234  -0.689  3.686      0.921      0.765

C#CC/C=C\[C@@H](O)C(N)=O

Energy above the relaxed shape: 0.353 eV

atom  x (Å)   y (Å)   z (Å)   Fx (eV/Å)  Fy (eV/Å)  Fz (eV/Å)
C1    -2.447  -1.573  1.122   0.489      0.812      0.308
C2    -1.928  -0.480  1.302   -0.496     -1.336     -0.601
C3    -1.233  0.810   1.414   1.187      -2.124     3.536
C4    0.291   0.601   1.603   -1.581     0.489      -0.844
C5    1.130   0.645   0.586   1.191      -0.012     -1.145
C6    0.836   0.858   -0.891  -2.273     -0.277     0.914
O7    1.662   1.813   -1.435  0.277      0.239      -0.009
C8    0.968   -0.463  -1.648  2.626      0.696      -2.316
N9    0.208   -1.485  -1.298  -0.718     -0.610     0.524
O10   1.811   -0.505  -2.594  -1.847     -0.007     1.971
H11   -2.892  -2.552  1.046   0.172      0.556      0.015
H12   -1.459  1.410   0.626   -0.523     1.721      -2.257
H13   -1.610  1.271   2.339   0.047      0.130      -0.344
H14   0.682   0.452   2.580   -0.034     -0.181     0.660
H15   2.200   0.503   0.747   -0.216     0.057      0.158
H16   -0.255  1.158   -1.024  1.104      -0.227     0.158
H17   2.116   1.336   -2.139  0.307      -0.067     -0.410
H18   -0.427  -1.473  -0.512  0.139      0.265      -0.083
H19   0.302   -2.351  -1.788  0.152      -0.124     -0.233